Isomers of C15H26N2OS, computed (gas phase, 298.15 K, ±1.2 kJ/mol):

isomer,enthalpy above the lowest of these (kJ/mol)
C(C[C@H]1CCN[C@H]2CCN[C@H]2O1)C[C@H]1CS[C@H]2C[C@@H]12,0
C(C[C@H]1CCN[C@H]2CCN[C@@H]2O1)C[C@H]1CS[C@@H]2C[C@H]12,12